Bond lengths and angles (calculated, isolated molecules, atoms numbered as in the SMILES, hydrogens last)

**C[Si](C)(C)c1cnc2nccc(S(=O)(=O)Nc3cc[nH]c3)c2c1**

bond	length (Å)
C1-Si2	1.867
Si2-C3	1.865
Si2-C4	1.865
Si2-C5	1.879
C5:C6	1.424
C6:N7	1.312
N7:C8	1.359
C8:N9	1.361
N9:C10	1.310
C10:C11	1.414
C11:C12	1.367
C12-S13	1.775
S13=O14	1.427
S13=O15	1.423
S13-N16	1.641
N16-C17	1.418
C17:C18	1.423
C18:C19	1.372
C19:N20	1.369
N20:C21	1.366
C12:C22	1.422
C22:C23	1.417
C23:C5	1.376
C22:C8	1.419
C21:C17	1.373

angle	value (degrees)
C1-Si2-C3	110.0
C1-Si2-C4	110.6
C1-Si2-C5	108.6
C3-Si2-C4	110.7
C3-Si2-C5	108.4
C4-Si2-C5	108.4
Si2-C5-C6	121.2
Si2-C5-C23	122.4
C6-C5-C23	116.3
C5-C6-N7	125.8
C6-N7-C8	117.6
N7-C8-N9	114.9
N7-C8-C22	122.2
N9-C8-C22	122.9

**C[Si](C)(C)c1cncc(C#N)n1**

bond	length (Å)
C1-Si2	1.865
Si2-C3	1.860
Si2-C4	1.861
Si2-C5	1.893
C5:C6	1.401
C6:N7	1.335
N7:C8	1.330
C8:C9	1.395
C9-C10	1.441
C10#N11	1.157
C9:N12	1.334
N12:C5	1.347

angle	value (degrees)
C1-Si2-C3	111.5
C1-Si2-C4	111.3
C1-Si2-C5	108.2
C3-Si2-C4	111.1
C3-Si2-C5	107.2
C4-Si2-C5	107.3
Si2-C5-C6	124.8
Si2-C5-N12	115.5
C6-C5-N12	119.7
C5-C6-N7	123.7
C6-N7-C8	115.9
N7-C8-C9	121.3
C8-C9-C10	119.6
C8-C9-N12	122.7

**C[Si](C)(C)c1cnccn1**

bond	length (Å)
C1-Si2	1.867
Si2-C3	1.863
Si2-C4	1.863
Si2-C5	1.887
C5:C6	1.397
C6:N7	1.336
N7:C8	1.331
C8:C9	1.392
C9:N10	1.330
N10:C5	1.351

angle	value (degrees)
C1-Si2-C3	111.0
C1-Si2-C4	111.0
C1-Si2-C5	108.7
C3-Si2-C4	110.6
C3-Si2-C5	107.8
C4-Si2-C5	107.6
Si2-C5-C6	124.6
Si2-C5-N10	115.6
C6-C5-N10	119.8
C5-C6-N7	123.6
C6-N7-C8	115.5
N7-C8-C9	122.1
C8-C9-N10	122.2
C9-N10-C5	116.8

**C[Si](C)(C)c1cncnc1B(O)O**

bond	length (Å)
C1-Si2	1.864
Si2-C3	1.864
Si2-C4	1.871
Si2-C5	1.897
C5:C6	1.402
C6:N7	1.334
N7:C8	1.330
C8:N9	1.327
N9:C10	1.353
C10-B11	1.588
B11-O12	1.352
B11-O13	1.359
C10:C5	1.406

angle	value (degrees)
C1-Si2-C3	112.5
C1-Si2-C4	107.9
C1-Si2-C5	110.5
C3-Si2-C4	107.9
C3-Si2-C5	110.7
C4-Si2-C5	107.0
Si2-C5-C6	118.1
Si2-C5-C10	127.5
C6-C5-C10	114.4
C5-C6-N7	124.8
C6-N7-C8	115.3
N7-C8-N9	126.4
C8-N9-C10	117.9
N9-C10-B11	110.2

**C[Si](C)(C)c1cncnc1[P@](CS)[C@H](O)C#N**

bond	length (Å)
C1-Si2	1.867
Si2-C3	1.866
Si2-C4	1.862
Si2-C5	1.897
C5:C6	1.402
C6:N7	1.334
N7:C8	1.329
C8:N9	1.331
N9:C10	1.347
C10-P11	1.852
P11-C12	1.846
C12-S13	1.811
P11-C14	1.882
C14-O15	1.402
C14-C16	1.474
C16#N17	1.157
C10:C5	1.401

angle	value (degrees)
C1-Si2-C3	108.8
C1-Si2-C4	109.6
C1-Si2-C5	106.9
C3-Si2-C4	111.9
C3-Si2-C5	110.1
C4-Si2-C5	109.5
Si2-C5-C6	120.1
Si2-C5-C10	125.6
C6-C5-C10	114.2
C5-C6-N7	124.5
C6-N7-C8	115.5
N7-C8-N9	126.3
C8-N9-C10	117.2
N9-C10-P11	116.3